Conformers (calculated, isolated molecules, atoms numbered as in the SMILES, hydrogens last, ±0.1 kcal/mol)

**C[S@](=O)/C=C\[C@@H]1C[C@H]1C(C)(C)C**

conformer	shape	energy above the lowest (kcal/mol)
1	C1-S2-C4-C5 -116°; C4-C5-C6-C7 -150°; C7-C8-C9-C10 -89°	0.00
2	C1-S2-C4-C5 -109°; C4-C5-C6-C7 -155°; C7-C8-C9-C10 29°	0.00
3	C1-S2-C4-C5 114°; C4-C5-C6-C7 -152°; C7-C8-C9-C10 31°	0.01
4	C1-S2-C4-C5 -118°; C4-C5-C6-C7 30°; C7-C8-C9-C10 -86°	2.90

**C=COCCl**

conformer	shape	energy above the lowest (kcal/mol)
1	C1-C2-O3-C4 5°; C2-O3-C4-Cl5 -77°	0.00
2	C1-C2-O3-C4 173°; C2-O3-C4-Cl5 -74°	0.89
3	C1-C2-O3-C4 0°; C2-O3-C4-Cl5 179°	2.37
4	C1-C2-O3-C4 -169°; C2-O3-C4-Cl5 -170°	4.77

10
C=COCCl conformer 1, 0.00 kcal/mol
C 0.97 0.92 0.57
C 0.14 0.04 1.12
O -0.73 -0.80 0.47
C -0.69 -0.80 -0.91
Cl -1.49 0.63 -1.63
H 1.61 1.49 1.23
H 1.03 1.12 -0.49
H 0.07 -0.12 2.18
H 0.33 -0.81 -1.29
H -1.25 -1.67 -1.25

10
C=COCCl conformer 2, 0.89 kcal/mol
C 0.93 -0.58 -1.62
C 0.53 -0.32 -0.39
O -0.37 0.68 -0.13
C -0.82 0.74 1.17
Cl -1.98 -0.58 1.55
H 0.55 -0.02 -2.46
H 1.65 -1.36 -1.79
H 0.88 -0.87 0.48
H -1.35 1.67 1.30
H -0.01 0.64 1.90

10
C=COCCl conformer 3, 2.37 kcal/mol
C -0.97 0.16 1.13
C -0.31 -0.88 0.63
O 0.56 -0.88 -0.42
C 0.75 0.37 -1.02
Cl 1.91 0.16 -2.33
H -1.62 -0.02 1.98
H -0.90 1.16 0.75
H -0.40 -1.88 1.03
H -0.18 0.75 -1.44
H 1.17 1.08 -0.31

10
C=COCCl conformer 4, 4.77 kcal/mol
C -0.31 1.94 -0.27
C -0.20 0.71 0.21
O 0.44 -0.28 -0.49
C 0.26 -1.55 0.06
Cl 1.35 -2.66 -0.77
H -0.80 2.70 0.32
H 0.09 2.20 -1.24
H -0.59 0.42 1.18
H -0.76 -1.91 -0.11
H 0.51 -1.57 1.11

**C[C@H](O)/C=C\[Si](C)(C)C**

conformer	shape	energy above the lowest (kcal/mol)
1	C1-C2-O3-H14 -174°; C1-C2-C4-C5 -120°; C4-C5-Si6-C7 61°	0.00
2	C1-C2-O3-H14 -66°; C1-C2-C4-C5 151°; C4-C5-Si6-C7 -81°	1.26
3	C1-C2-O3-H14 51°; C1-C2-C4-C5 -108°; C4-C5-Si6-C7 179°	1.41
4	C1-C2-O3-H14 49°; C1-C2-C4-C5 106°; C4-C5-Si6-C7 72°	1.73
5	C1-C2-O3-H14 56°; C1-C2-C4-C5 -94°; C4-C5-Si6-C7 94°	2.20